# Reaction enthalpies from bond strengths, computed (isolated molecules, 298.15 K, bond dissociation enthalpies in kcal/mol, from a machine-learned potential, ±0.5 kcal/mol)

C#Cn1cncc1CN + F → C#CF + NCc1cnc[nH]1: ΔH 19.4 kcal/mol
  broken: C-N in C#Cn1cncc1CN 107.4, F-H in F 136.3
  formed: C-F in C#CF 129.6, N-H in NCc1cnc[nH]1 94.7